# Isomers of C11H21NO (computed, gas phase, 298.15 K, from a machine-learned potential, ±0.01 eV)

isomer,ΔH relative to the lowest isomer listed (eV)
C=C[C@H](N/C=C\COC)C(C)(C)C,0.000
C=C[C@H](N/C=C/COC)C(C)(C)C,0.088